Calculated bond dissociation enthalpies (gas phase, 298.15 K, ±1.9 kJ/mol)

**Cc1cc(CO)n[nH]1**

bond: radicals formed; bond dissociation enthalpy (kJ/mol)
- C-C: methyl radical ([CH3]) + OCc1c[c][nH]n1; 466.0
- C-C: Cc1c[c]n[nH]1 + [CH2]O; 440.5
- C-O: [CH2]c1cc(C)[nH]n1 + hydroxyl radical ([OH]); 350.8
- C-H: [CH2]c1cc(CO)n[nH]1 + hydrogen atom ([H]); 377.2
- C-H: Cc1[c]c(CO)n[nH]1 + hydrogen atom ([H]); 504.8
- C-H: Cc1cc([CH]O)n[nH]1 + hydrogen atom ([H]); 348.3
- O-H: Cc1cc(C[O])n[nH]1 + hydrogen atom ([H]); 443.6
- N-H: CC1=CC(CO)=N[N]1 + hydrogen atom ([H]); 434.9

**CCCC#CCS**

- C-C: methyl radical ([CH3]) + [CH2]CC#CCS; 379.9
- C-C: ethyl radical ([CH2]C) + [CH2]C#CCS; 325.5
- C-C: [CH2]CC + [C]#CCS; 524.1
- C-C: [C]#CCCC + [CH2]S; 486.8
- C-S: [CH2]C#CCCC + sulfanyl radical ([SH]); 257.6
- C-H: [CH2]CCC#CCS + hydrogen atom ([H]); 425.6
- C-H: C[CH]CC#CCS + hydrogen atom ([H]); 417.2
- C-H: CC[CH]C#CCS + hydrogen atom ([H]); 370.1
- C-H: CCCC#C[CH]S + hydrogen atom ([H]); 351.4
- S-H: CCCC#CC[S] + hydrogen atom ([H]); 365.9

**O=C(CC1CCCC1)c1ncc(B(O)O)o1**

- C-C: O=[C]c1ncc(B(O)O)o1 + [CH2]C1CCCC1; 371.3
- C-C: [CH2]C(=O)c1ncc(B(O)O)o1 + [CH]1CCCC1; 332.9
- C-C: O=[C]CC1CCCC1 + OB(O)c1cn[c]o1; 431.2
- C-B: O=C(CC1CCCC1)c1nc[c]o1 + O[B]O; 544.9
- B-O: O=C(CC1CCCC1)c1ncc([B]O)o1 + hydroxyl radical ([OH]); 632.9
- C-H: O=C([CH]C1CCCC1)c1ncc(B(O)O)o1 + hydrogen atom ([H]); 374.7
- C-H: O=C(C[C]1CCCC1)c1ncc(B(O)O)o1 + hydrogen atom ([H]); 400.6
- C-H: O=C(CC1[CH]CCC1)c1ncc(B(O)O)o1 + hydrogen atom ([H]); 404.0
- C-H: O=C(CC1C[CH]CC1)c1ncc(B(O)O)o1 + hydrogen atom ([H]); 403.0
- C-H: O=C(CC1CCCC1)c1n[c]c(B(O)O)o1 + hydrogen atom ([H]); 498.4
- O-H: [O]B(O)c1cnc(C(=O)CC2CCCC2)o1 + hydrogen atom ([H]); 497.6

**NNc1cccnc1**

- N-N: amino radical ([NH2]) + [NH]c1cccnc1; 226.3
- C-N: [NH]N + [c]1cccnc1; 350.9
- N-H: [NH]Nc1cccnc1 + hydrogen atom ([H]); 333.8
- N-H: N[N]c1cccnc1 + hydrogen atom ([H]); 315.8
- C-H: NNc1[c]ccnc1 + hydrogen atom ([H]); 469.7
- C-H: NNc1c[c]cnc1 + hydrogen atom ([H]); 471.9
- C-H: NNc1cc[c]nc1 + hydrogen atom ([H]); 453.4
- C-H: NNc1[c]nccc1 + hydrogen atom ([H]); 443.0